Conformers (computed, isolated molecules, atoms numbered as in the SMILES, hydrogens last, ±0.1 kcal/mol)

**CC(=O)Nc1ncccc1CC(F)F**

conformer  shape                                                                          ΔE (kcal/mol)
1          C1-C2-N4-C5 166°; C2-N4-C5-N6 -124°; C9-C10-C11-C12 71°; C10-C11-C12-F13 178°  0.00
2          C1-C2-N4-C5 -165°; C2-N4-C5-N6 123°; C9-C10-C11-C12 44°; C10-C11-C12-F13 169°  2.30
3          C1-C2-N4-C5 -166°; C2-N4-C5-N6 124°; C9-C10-C11-C12 84°; C10-C11-C12-F13 65°   2.58
4          C1-C2-N4-C5 -166°; C2-N4-C5-N6 124°; C9-C10-C11-C12 31°; C10-C11-C12-F13 -70°  2.71
5          C1-C2-N4-C5 12°; C2-N4-C5-N6 27°; C9-C10-C11-C12 92°; C10-C11-C12-F13 -58°     2.76

**C=C(C)c1nccc(-c2cccs2)n1**

conformer  shape                                 ΔE (kcal/mol)
1          C1-C2-C4-N5 0°; C7-C8-C9-C10 0°       0.00
2          C1-C2-C4-N5 0°; C7-C8-C9-C10 -180°    0.68
3          C1-C2-C4-N5 -180°; C7-C8-C9-C10 180°  0.86